Geometry, calculated (isolated molecules, Å, at the energy minimum)

**CC[Si](C)(C)[C@H]1CCSCN1, C8H19NSSi**

30
CC[Si](C)(C)[C@H]1CCSCN1
C -0.6365 -1.3958 -2.5572
C -0.9374 -1.9034 -1.1435
Si -1.1003 -0.5431 0.1399
C -1.3442 -1.2889 1.8320
C -2.5379 0.5695 -0.3009
C 0.4865 0.4871 0.1077
C 0.5166 1.5235 1.2335
C 1.7542 2.4099 1.1782
S 3.2730 1.4433 1.3379
C 2.9075 0.2947 -0.0033
N 1.6513 -0.3985 0.2130
H -1.4178 -0.7216 -2.9086
H 0.3041 -0.8435 -2.5914
H -0.5622 -2.2134 -3.2735
H -0.1648 -2.6087 -0.8224
H -1.8689 -2.4773 -1.1455
H -2.1869 -1.9821 1.8367
H -1.5417 -0.5208 2.5808
H -0.4514 -1.8345 2.1396
H -2.6982 1.3320 0.4625
H -3.4600 -0.0082 -0.3859
H -2.3760 1.0792 -1.2517
H 0.5079 1.0487 -0.8470
H 0.4897 1.0106 2.1968
H -0.3726 2.1569 1.1608
H 1.7837 2.9668 0.2390
H 1.7658 3.1274 1.9976
H 2.9135 0.8647 -0.9428
H 3.7255 -0.4231 -0.0220
H 1.5778 -1.1513 -0.4603

Rotational constants (GHz): 1.338, 0.489, 0.433

**CC(C)[C@H]1CCCC[C@H]1C(=O)O, C10H18O2**

30
CC(C)[C@H]1CCCC[C@H]1C(=O)O
C -2.5892 0.3427 0.7908
C -1.2805 1.0632 0.4721
C -1.5963 2.3872 -0.2187
C -0.3355 0.1926 -0.3731
C 0.9741 0.9033 -0.7238
C 1.9005 0.0291 -1.5624
C 2.2098 -1.2858 -0.8611
C 0.9202 -2.0277 -0.5369
C -0.0979 -1.1954 0.2619
C 0.2622 -1.1431 1.7272
O -0.3606 -1.6876 2.6040
O 1.3817 -0.4329 1.9998
H -3.0879 0.0378 -0.1324
H -2.4430 -0.5399 1.4100
H -3.2646 1.0107 1.3251
H -0.7714 1.2885 1.4164
H -0.7145 3.0086 -0.3573
H -2.3133 2.9574 0.3713
H -2.0425 2.2061 -1.1993
H -0.8526 -0.0161 -1.3201
H 0.7494 1.8145 -1.2769
H 1.4834 1.2015 0.1945
H 2.8224 0.5697 -1.7806
H 1.4217 -0.1816 -2.5242
H 2.8373 -1.9159 -1.4932
H 2.7687 -1.0888 0.0541
H 0.4325 -2.3068 -1.4747
H 1.1270 -2.9575 -0.0038
H -1.0397 -1.7404 0.2540
H 1.4985 -0.4932 2.9571

Rotational constants (GHz): 1.101, 0.877, 0.613

**CC(C)[C@H]1CCCC[C@@H]1C(=O)O, C10H18O2**

30
CC(C)[C@H]1CCCC[C@@H]1C(=O)O
C -2.5210 1.3645 0.0168
C -1.5991 0.2730 -0.5183
C -2.1991 -1.1044 -0.2507
C -0.1662 0.4401 0.0163
C -0.0444 0.2522 1.5287
C 1.3736 0.5292 2.0169
C 2.3803 -0.3626 1.3022
C 2.2695 -0.2030 -0.2078
C 0.8401 -0.4848 -0.6874
C 0.7850 -0.2809 -2.1777
O 0.9787 0.7658 -2.7416
O 0.5033 -1.4181 -2.8509
H -3.4869 1.3292 -0.4868
H -2.0930 2.3544 -0.1429
H -2.7049 1.2420 1.0844
H -1.5456 0.4079 -1.6035
H -2.3291 -1.2769 0.8182
H -1.5835 -1.9076 -0.6547
H -3.1822 -1.1793 -0.7157
H 0.1414 1.4651 -0.2219
H -0.3170 -0.7743 1.7920
H -0.7474 0.9088 2.0425
H 1.4349 0.3807 3.0959
H 1.6212 1.5770 1.8245
H 3.3957 -0.1292 1.6252
H 2.1930 -1.4066 1.5710
H 2.9681 -0.8707 -0.7155
H 2.5300 0.8179 -0.4964
H 0.5931 -1.5264 -0.4745
H 0.5115 -1.1829 -3.7883

Rotational constants (GHz): 0.945, 0.921, 0.577

**C=CCOC(=O)C[Si](C)(C)C, C8H16O2Si**

27
C=CCOC(=O)C[Si](C)(C)C
C 1.2220 2.5582 -2.7616
C 0.1772 1.8102 -2.4131
C -0.9439 2.3303 -1.5752
O -0.9953 1.6713 -0.2935
C -1.5366 0.4345 -0.3039
O -1.9758 -0.0837 -1.3029
C -1.4535 -0.2049 1.0371
Si 0.1385 -1.2225 1.2094
C 1.6035 -0.1219 0.8688
C 0.0756 -2.6299 -0.0090
C 0.1948 -1.8667 2.9596
H 2.0160 2.1663 -3.3804
H 1.3054 3.5880 -2.4390
H 0.0983 0.7809 -2.7391
H -0.7937 3.3803 -1.3395
H -1.9017 2.1931 -2.0740
H -2.3027 -0.8771 1.1545
H -1.4703 0.5521 1.8202
H 1.5856 0.2613 -0.1522
H 1.6154 0.7375 1.5404
H 2.5362 -0.6712 1.0069
H 0.9944 -3.2173 0.0239
H -0.7589 -3.2982 0.2077
H -0.0571 -2.2583 -1.0256
H 0.2123 -1.0499 3.6822
H -0.6733 -2.4901 3.1778
H 1.0877 -2.4728 3.1205

Rotational constants (GHz): 1.516, 0.540, 0.494

**C=CC[C@H](N)CS(C)(=O)=O, C6H13NO2S**

23
C=CC[C@H](N)CS(C)(=O)=O
C -2.1963 2.3999 -0.3685
C -0.9541 2.1865 -0.8003
C -0.5413 1.0182 -1.6371
C 0.5332 0.1534 -0.9756
N 0.9667 -0.8646 -1.9269
C -0.0461 -0.5399 0.2553
S 1.2477 -1.1001 1.3345
C 0.3854 -2.0170 2.5725
O 2.0850 -2.0184 0.6103
O 1.8398 0.0476 1.9589
H -3.0000 1.7190 -0.6183
H -2.4442 3.2636 0.2313
H -0.1735 2.8906 -0.5309
H -0.1306 1.3767 -2.5857
H -1.4028 0.3923 -1.8775
H 1.3460 0.8127 -0.6432
H 1.3795 -0.4228 -2.7381
H 1.6779 -1.4507 -1.5059
H -0.6562 0.1459 0.8430
H -0.6311 -1.4070 -0.0536
H -0.3305 -1.3671 3.0679
H 1.1454 -2.3468 3.2768
H -0.0999 -2.8722 2.1110

Rotational constants (GHz): 1.816, 0.696, 0.581

**O=[N+]([O-])c1cncc(S)c1, C5H4N2O2S**

14
O=[N+]([O-])c1cncc(S)c1
O -2.5404 0.9474 1.9140
N -1.8422 -0.0161 1.6415
O -1.9487 -1.1268 2.1385
C -0.7905 0.1763 0.6380
C -0.6182 1.4246 0.0603
N 0.3310 1.6365 -0.8520
C 1.1112 0.6151 -1.1959
C 0.9971 -0.6719 -0.6596
S 2.0406 -2.0039 -1.1310
C 0.0091 -0.8967 0.2920
H -1.2499 2.2534 0.3394
H 1.8712 0.8271 -1.9378
H 2.7748 -1.3054 -2.0028
H -0.1449 -1.8595 0.7554

Rotational constants (GHz): 2.362, 0.740, 0.564